Calculated positions (Å) and forces (eV/Å, ±0.009), distorted molecules. Atoms in the order of the SMILES, hydrogens last

**C=CCSC(=O)CC(N)=O**

Energy above the relaxed shape: 4.57 eV

Positions:
C1 -0.28 0.25 -4.07
C2 0.10 -0.02 -2.77
C3 -0.78 -0.74 -2.00
S4 -1.28 0.28 -0.44
C5 0.03 0.21 0.78
O6 0.98 -0.55 0.53
C7 -0.10 0.92 1.91
C8 0.00 0.26 3.11
N9 1.24 -0.62 3.13
O10 -0.60 0.52 4.34
H11 0.53 0.97 -4.69
H12 -1.11 -0.19 -4.49
H13 1.06 0.25 -2.22
H14 -0.27 -1.79 -1.40
H15 -1.82 -1.08 -2.39
H16 -1.02 1.43 1.87
H17 0.66 1.69 1.93
H18 1.65 -0.93 2.27
H19 1.22 -1.05 4.12

Forces:
C1 6.32 3.09 1.52
C2 1.90 1.93 -3.60
C3 -2.65 -5.52 5.96
S4 -0.52 0.38 -0.13
C5 2.14 -5.81 -7.36
O6 -0.78 1.02 0.25
C7 -1.99 5.54 1.54
C8 2.82 -3.54 10.38
N9 -4.69 2.15 3.98
O10 2.93 -1.45 -7.43
H11 -2.71 -2.27 1.34
H12 -1.91 -0.59 -1.03
H13 -1.22 0.09 -1.31
H14 -1.29 2.94 -1.89
H15 1.96 0.81 0.37
H16 -1.31 0.99 0.15
H17 0.31 0.27 -0.07
H18 -0.03 -0.44 -0.03
H19 0.70 0.40 -2.66

**C=C[C@@H](CO)OC/C=C/c1ccccc1**

Energy above the relaxed shape: 1.55 eV

Positions:
C1 0.66 3.65 1.76
C2 0.18 2.68 2.45
C3 0.37 1.19 2.09
C4 1.09 0.42 3.15
O5 1.24 -0.94 2.79
O6 -1.02 0.58 2.13
C7 -1.81 0.96 1.06
C8 -1.50 0.32 -0.28
C9 -0.59 -0.67 -0.41
C10 -0.23 -1.35 -1.71
C11 0.91 -2.16 -1.74
C12 1.31 -2.74 -2.90
C13 0.54 -2.63 -4.02
C14 -0.61 -1.84 -4.01
C15 -0.96 -1.17 -2.79
H16 0.52 4.65 1.95
H17 1.15 3.49 0.70
H18 -0.33 2.90 3.45
H19 0.76 1.07 1.13
H20 2.17 0.81 3.14
H21 0.67 0.60 4.16
H22 0.24 -1.24 2.79
H23 -2.81 0.70 1.30
H24 -1.77 1.98 0.96
H25 -2.06 0.67 -1.09
H26 0.04 -1.01 0.47
H27 1.56 -2.22 -0.87
H28 2.24 -3.33 -2.95
H29 0.85 -3.10 -4.88
H30 -1.22 -1.73 -4.82
H31 -1.89 -0.63 -2.87

Forces:
C1 2.00 0.09 -5.09
C2 -1.03 -3.00 3.01
C3 -3.49 1.04 2.48
C4 2.91 0.67 -0.50
O5 -3.72 -0.51 0.57
O6 2.02 0.08 0.14
C7 0.50 -2.08 -0.71
C8 1.45 -1.13 1.69
C9 0.71 -0.33 -0.09
C10 1.35 0.44 4.68
C11 0.34 0.75 0.79
C12 1.48 -1.25 0.12
C13 -1.68 1.60 0.27
C14 1.91 -0.18 3.44
C15 -1.95 -0.83 -5.27
H16 -0.25 2.14 0.87
H17 -0.84 0.04 2.34
H18 0.65 -0.52 -1.54
H19 0.78 -0.25 -1.46
H20 -1.40 -0.31 0.33
H21 -0.03 -0.27 -0.44
H22 2.90 0.43 -0.22
H23 -1.20 -0.29 0.39
H24 0.01 2.86 -0.41
H25 -0.65 0.41 -1.08
H26 -0.94 0.50 -0.98
H27 -0.27 -0.03 0.12
H28 -0.67 0.41 0.16
H29 0.50 -1.03 -1.97
H30 -1.45 0.23 -2.19
H31 0.06 0.33 0.58